# Bond lengths and angles (computed, gas phase, atoms numbered as in the SMILES, hydrogens last)

## CC(=O)N[C@@H]1CC[C@@H]2[C@@H](O1)[C@H](NCc1nnn[nH]1)CC[C@H]2F

| bond | length (Å) |
| --- | --- |
| C1-C2 | 1.504 |
| C2=O3 | 1.222 |
| C2-N4 | 1.359 |
| N4-C5 | 1.432 |
| C5-C6 | 1.517 |
| C6-C7 | 1.527 |
| C7-C8 | 1.526 |
| C8-C9 | 1.525 |
| C9-O10 | 1.422 |
| C9-C11 | 1.521 |
| C11-N12 | 1.458 |
| N12-C13 | 1.462 |
| C13-C14 | 1.487 |
| C14:N15 | 1.316 |
| N15:N16 | 1.360 |
| N16:N17 | 1.291 |
| N17:N18 | 1.341 |
| C11-C19 | 1.525 |
| C19-C20 | 1.525 |
| C20-C21 | 1.511 |
| C21-F22 | 1.394 |
| O10-C5 | 1.418 |
| N18:C14 | 1.339 |
| C21-C8 | 1.513 |
| C1-H23 | 1.087 |
| C1-H24 | 1.089 |
| C1-H25 | 1.087 |
| N4-H26 | 1.005 |
| C5-H27 | 1.095 |
| C6-H28 | 1.094 |
| C6-H29 | 1.090 |
| C7-H30 | 1.089 |
| C7-H31 | 1.095 |
| C8-H32 | 1.095 |
| C9-H33 | 1.100 |
| C11-H34 | 1.101 |
| N12-H35 | 1.012 |
| C13-H36 | 1.086 |
| C13-H37 | 1.095 |
| N18-H38 | 1.017 |
| C19-H39 | 1.094 |
| C19-H40 | 1.091 |
| C20-H41 | 1.092 |
| C20-H42 | 1.089 |
| C21-H43 | 1.095 |

| angle | value (degrees) |
| --- | --- |
| C1-C2-O3 | 122.1 |
| C1-C2-N4 | 116.2 |
| O3-C2-N4 | 121.7 |
| C2-N4-C5 | 121.1 |
| N4-C5-C6 | 111.5 |
| N4-C5-O10 | 107.6 |
| C6-C5-O10 | 110.1 |
| C5-C6-C7 | 110.1 |
| C6-C7-C8 | 111.1 |
| C7-C8-C9 | 109.0 |
| C7-C8-C21 | 112.8 |
| C9-C8-C21 | 109.8 |
| C8-C9-O10 | 109.0 |
| C8-C9-C11 | 113.8 |

## CC(=O)N[C@@H]1CC[C@H]2[C@@H](O1)[C@@H](NCc1nnn[nH]1)CC[C@@H]2F

| bond | length (Å) |
| --- | --- |
| C1-C2 | 1.503 |
| C2=O3 | 1.224 |
| C2-N4 | 1.359 |
| N4-C5 | 1.431 |
| C5-C6 | 1.515 |
| C6-C7 | 1.530 |
| C7-C8 | 1.532 |
| C8-C9 | 1.530 |
| C9-O10 | 1.418 |
| C9-C11 | 1.527 |
| C11-N12 | 1.454 |
| N12-C13 | 1.456 |
| C13-C14 | 1.487 |
| C14:N15 | 1.315 |
| N15:N16 | 1.360 |
| N16:N17 | 1.292 |
| N17:N18 | 1.340 |
| C11-C19 | 1.524 |
| C19-C20 | 1.524 |
| C20-C21 | 1.510 |
| C21-F22 | 1.396 |
| O10-C5 | 1.416 |
| N18:C14 | 1.338 |
| C21-C8 | 1.518 |
| C1-H23 | 1.087 |
| C1-H24 | 1.087 |
| C1-H25 | 1.088 |
| N4-H26 | 1.005 |
| C5-H27 | 1.095 |
| C6-H28 | 1.090 |
| C6-H29 | 1.093 |
| C7-H30 | 1.093 |
| C7-H31 | 1.089 |
| C8-H32 | 1.094 |
| C9-H33 | 1.099 |
| C11-H34 | 1.104 |
| N12-H35 | 1.012 |
| C13-H36 | 1.088 |
| C13-H37 | 1.096 |
| N18-H38 | 1.018 |
| C19-H39 | 1.091 |
| C19-H40 | 1.091 |
| C20-H41 | 1.093 |
| C20-H42 | 1.089 |
| C21-H43 | 1.092 |

| angle | value (degrees) |
| --- | --- |
| C1-C2-O3 | 121.9 |
| C1-C2-N4 | 116.4 |
| O3-C2-N4 | 121.7 |
| C2-N4-C5 | 120.4 |
| N4-C5-C6 | 112.5 |
| N4-C5-O10 | 107.4 |
| C6-C5-O10 | 109.9 |
| C5-C6-C7 | 109.4 |
| C6-C7-C8 | 112.5 |
| C7-C8-C9 | 109.1 |
| C7-C8-C21 | 113.1 |
| C9-C8-C21 | 110.4 |
| C8-C9-O10 | 110.0 |
| C8-C9-C11 | 113.4 |